Computed bond strengths (isolated molecules, 298.15 K, ±0.03 eV)

C#Cc1cccc(S(=O)(=O)NCBr)c1

bond	radicals formed	bond dissociation enthalpy (eV)
C-Br	C#Cc1cccc(S(=O)(=O)N[CH2])c1 + bromine atom ([Br])	2.890
N-S	C#Cc1cccc([S](=O)=O)c1 + [NH]CBr	3.237
C-S	C#Cc1c[c]ccc1 + O=[S](=O)NCBr	3.709
C-N	C#Cc1cccc(S([NH])(=O)=O)c1 + [CH2]Br	3.902
C-H	C#Cc1cccc(S(=O)(=O)N[CH]Br)c1 + hydrogen atom ([H])	4.183
N-H	C#Cc1cccc(S(=O)(=O)[N]CBr)c1 + hydrogen atom ([H])	4.582
C-H	C#Cc1c[c]cc(S(=O)(=O)NCBr)c1 + hydrogen atom ([H])	4.923
C-H	C#Cc1[c]ccc(S(=O)(=O)NCBr)c1 + hydrogen atom ([H])	4.961
C-H	C#Cc1cc[c]c(S(=O)(=O)NCBr)c1 + hydrogen atom ([H])	4.969
C-H	C#Cc1[c]c(S(=O)(=O)NCBr)ccc1 + hydrogen atom ([H])	5.006
C-H	[C]#Cc1cccc(S(=O)(=O)NCBr)c1 + hydrogen atom ([H])	5.727
C-C	[C]#C + O=S(=O)(NCBr)c1c[c]ccc1	6.057

C#Cc1cccc(S(=O)(=O)NCC#N)c1

bond	radicals formed	bond dissociation enthalpy (eV)
N-S	C#Cc1cccc([S](=O)=O)c1 + N#CC[NH]	3.212
C-N	C#Cc1cccc(S([NH])(=O)=O)c1 + [CH2]C#N	3.409
C-S	C#Cc1c[c]ccc1 + N#CCN[S](=O)=O	3.736
C-H	C#Cc1cccc(S(=O)(=O)N[CH]C#N)c1 + hydrogen atom ([H])	3.771
N-H	C#Cc1cccc(S(=O)(=O)[N]CC#N)c1 + hydrogen atom ([H])	4.473
C-C	C#Cc1cccc(S(=O)(=O)N[CH2])c1 + [C]#N	4.843
C-H	C#Cc1c[c]cc(S(=O)(=O)NCC#N)c1 + hydrogen atom ([H])	4.928
C-H	C#Cc1[c]ccc(S(=O)(=O)NCC#N)c1 + hydrogen atom ([H])	4.966
C-H	C#Cc1cc[c]c(S(=O)(=O)NCC#N)c1 + hydrogen atom ([H])	4.982
C-H	C#Cc1[c]c(S(=O)(=O)NCC#N)ccc1 + hydrogen atom ([H])	5.003
C-H	[C]#Cc1cccc(S(=O)(=O)NCC#N)c1 + hydrogen atom ([H])	5.732
C-C	[C]#C + N#CCNS(=O)(=O)c1c[c]ccc1	6.054

C#Cc1cccc(S(=O)(=O)NCC(=O)O)c1

bond	radicals formed	bond dissociation enthalpy (eV)
N-S	C#Cc1cccc([S](=O)=O)c1 + [NH]CC(=O)O	3.171
C-S	C#Cc1c[c]ccc1 + O=C(O)CN[S](=O)=O	3.642
C-N	C#Cc1cccc(S([NH])(=O)=O)c1 + [CH2]C(=O)O	3.646
C-H	C#Cc1cccc(S(=O)(=O)N[CH]C(=O)O)c1 + hydrogen atom ([H])	3.724
C-C	C#Cc1cccc(S(=O)(=O)N[CH2])c1 + O=[C]O	3.744
N-H	C#Cc1cccc(S(=O)(=O)[N]CC(=O)O)c1 + hydrogen atom ([H])	4.510
C-O	C#Cc1cccc(S(=O)(=O)NC[C]=O)c1 + hydroxyl radical ([OH])	4.719
O-H	C#Cc1cccc(S(=O)(=O)NCC([O])=O)c1 + hydrogen atom ([H])	4.782
C-H	C#Cc1c[c]cc(S(=O)(=O)NCC(=O)O)c1 + hydrogen atom ([H])	4.854
C-H	C#Cc1[c]ccc(S(=O)(=O)NCC(=O)O)c1 + hydrogen atom ([H])	4.904
C-H	C#Cc1cc[c]c(S(=O)(=O)NCC(=O)O)c1 + hydrogen atom ([H])	4.922
C-H	C#Cc1[c]c(S(=O)(=O)NCC(=O)O)ccc1 + hydrogen atom ([H])	4.938
C-H	[C]#Cc1cccc(S(=O)(=O)NCC(=O)O)c1 + hydrogen atom ([H])	5.658
C-C	[C]#C + O=C(O)CNS(=O)(=O)c1c[c]ccc1	5.995

C#Cc1cccc(S(=O)(=O)NCC(C)(C)C)c1

bond	radicals formed	bond dissociation enthalpy (eV)
N-S	C#Cc1cccc([S](=O)=O)c1 + CC(C)(C)C[NH]	3.244
C-C	C#Cc1cccc(S(=O)(=O)N[CH2])c1 + tert-butyl radical (C[C](C)C)	3.626
C-S	C#Cc1c[c]ccc1 + CC(C)(C)CN[S](=O)=O	3.676
C-C	C#Cc1cccc(S(=O)(=O)NC[C](C)C)c1 + methyl radical ([CH3])	3.818
C-N	C#Cc1cccc(S([NH])(=O)=O)c1 + [CH2]C(C)(C)C	3.966
C-H	C#Cc1cccc(S(=O)(=O)N[CH]C(C)(C)C)c1 + hydrogen atom ([H])	4.145
N-H	C#Cc1cccc(S(=O)(=O)[N]CC(C)(C)C)c1 + hydrogen atom ([H])	4.359
C-H	C#Cc1cccc(S(=O)(=O)NCC([CH2])(C)C)c1 + hydrogen atom ([H])	4.451
C-H	C#Cc1c[c]cc(S(=O)(=O)NCC(C)(C)C)c1 + hydrogen atom ([H])	4.912
C-H	C#Cc1[c]ccc(S(=O)(=O)NCC(C)(C)C)c1 + hydrogen atom ([H])	4.957
C-H	C#Cc1cc[c]c(S(=O)(=O)NCC(C)(C)C)c1 + hydrogen atom ([H])	4.968
C-H	C#Cc1[c]c(S(=O)(=O)NCC(C)(C)C)ccc1 + hydrogen atom ([H])	5.000
C-H	[C]#Cc1cccc(S(=O)(=O)NCC(C)(C)C)c1 + hydrogen atom ([H])	5.718
C-C	[C]#C + CC(C)(C)CNS(=O)(=O)c1c[c]ccc1	6.052

C#Cc1cccc(S(=O)(=O)NCC(C)=O)c1

bond	radicals formed	bond dissociation enthalpy (eV)
N-S	C#Cc1cccc([S](=O)=O)c1 + CC(=O)C[NH]	3.288
C-C	C#Cc1cccc(S(=O)(=O)N[CH2])c1 + acetyl radical (C[C]=O)	3.493
C-H	C#Cc1cccc(S(=O)(=O)N[CH]C(C)=O)c1 + hydrogen atom ([H])	3.621
C-N	C#Cc1cccc(S([NH])(=O)=O)c1 + [CH2]C(C)=O	3.713
C-S	C#Cc1c[c]ccc1 + CC(=O)CN[S](=O)=O	3.720
C-C	C#Cc1cccc(S(=O)(=O)NC[C]=O)c1 + methyl radical ([CH3])	3.793
C-H	C#Cc1cccc(S(=O)(=O)NCC([CH2])=O)c1 + hydrogen atom ([H])	4.201
N-H	C#Cc1cccc(S(=O)(=O)[N]CC(C)=O)c1 + hydrogen atom ([H])	4.590
C-H	C#Cc1c[c]cc(S(=O)(=O)NCC(C)=O)c1 + hydrogen atom ([H])	4.921
C-H	C#Cc1[c]ccc(S(=O)(=O)NCC(C)=O)c1 + hydrogen atom ([H])	4.959
C-H	C#Cc1[c]c(S(=O)(=O)NCC(C)=O)ccc1 + hydrogen atom ([H])	4.987
C-H	C#Cc1cc[c]c(S(=O)(=O)NCC(C)=O)c1 + hydrogen atom ([H])	4.991
C-H	[C]#Cc1cccc(S(=O)(=O)NCC(C)=O)c1 + hydrogen atom ([H])	5.722
C-C	[C]#C + CC(=O)CNS(=O)(=O)c1c[c]ccc1	6.069

C#Cc1cccc(S(=O)(=O)NCC(C)C)c1

bond	radicals formed	bond dissociation enthalpy (eV)
N-S	C#Cc1cccc([S](=O)=O)c1 + CC(C)C[NH]	3.247
C-S	C#Cc1c[c]ccc1 + CC(C)CN[S](=O)=O	3.657
C-C	C#Cc1cccc(S(=O)(=O)N[CH2])c1 + isopropyl radical (C[CH]C)	3.658
C-C	C#Cc1cccc(S(=O)(=O)NC[CH]C)c1 + methyl radical ([CH3])	3.868
C-N	C#Cc1cccc(S([NH])(=O)=O)c1 + [CH2]C(C)C	3.936
C-H	C#Cc1cccc(S(=O)(=O)N[CH]C(C)C)c1 + hydrogen atom ([H])	4.127
C-H	C#Cc1cccc(S(=O)(=O)NC[C](C)C)c1 + hydrogen atom ([H])	4.220
C-H	C#Cc1cccc(S(=O)(=O)NCC([CH2])C)c1 + hydrogen atom ([H])	4.425
N-H	C#Cc1cccc(S(=O)(=O)[N]CC(C)C)c1 + hydrogen atom ([H])	4.467
C-H	C#Cc1c[c]cc(S(=O)(=O)NCC(C)C)c1 + hydrogen atom ([H])	4.913
C-H	C#Cc1[c]ccc(S(=O)(=O)NCC(C)C)c1 + hydrogen atom ([H])	4.957
C-H	C#Cc1cc[c]c(S(=O)(=O)NCC(C)C)c1 + hydrogen atom ([H])	4.970
C-H	C#Cc1[c]c(S(=O)(=O)NCC(C)C)ccc1 + hydrogen atom ([H])	5.003
C-H	[C]#Cc1cccc(S(=O)(=O)NCC(C)C)c1 + hydrogen atom ([H])	5.714
C-C	[C]#C + CC(C)CNS(=O)(=O)c1c[c]ccc1	6.053

C#Cc1cccc(S(=O)(=O)NCC2CC2)c1

bond	radicals formed	bond dissociation enthalpy (eV)
N-S	C#Cc1cccc([S](=O)=O)c1 + [NH]CC1CC1	3.268
C-S	C#Cc1c[c]ccc1 + O=[S](=O)NCC1CC1	3.677
C-N	C#Cc1cccc(S([NH])(=O)=O)c1 + [CH2]C1CC1	3.819
C-H	C#Cc1cccc(S(=O)(=O)N[CH]C2CC2)c1 + hydrogen atom ([H])	4.080
C-C	C#Cc1cccc(S(=O)(=O)N[CH2])c1 + [CH]1CC1	4.129
N-H	C#Cc1cccc(S(=O)(=O)[N]CC2CC2)c1 + hydrogen atom ([H])	4.410
C-H	C#Cc1cccc(S(=O)(=O)NC[C]2CC2)c1 + hydrogen atom ([H])	4.671
C-H	C#Cc1cccc(S(=O)(=O)NCC2[CH]C2)c1 + hydrogen atom ([H])	4.750
C-H	C#Cc1c[c]cc(S(=O)(=O)NCC2CC2)c1 + hydrogen atom ([H])	4.915
C-H	C#Cc1[c]ccc(S(=O)(=O)NCC2CC2)c1 + hydrogen atom ([H])	4.958
C-H	C#Cc1cc[c]c(S(=O)(=O)NCC2CC2)c1 + hydrogen atom ([H])	4.974
C-H	C#Cc1[c]c(S(=O)(=O)NCC2CC2)ccc1 + hydrogen atom ([H])	5.001
C-H	[C]#Cc1cccc(S(=O)(=O)NCC2CC2)c1 + hydrogen atom ([H])	5.742
C-C	[C]#C + O=S(=O)(NCC1CC1)c1c[c]ccc1	6.052

C#Cc1cccc(S(=O)(=O)NCC=C)c1

bond	radicals formed	bond dissociation enthalpy (eV)
N-S	C#Cc1cccc([S](=O)=O)c1 + C=CC[NH]	3.262
C-N	C#Cc1cccc(S([NH])(=O)=O)c1 + allyl radical ([CH2]C=C)	3.262
C-H	C#Cc1cccc(S(=O)(=O)N[CH]C=C)c1 + hydrogen atom ([H])	3.511
C-S	C#Cc1c[c]ccc1 + C=CCN[S](=O)=O	3.679
C-C	C#Cc1cccc(S(=O)(=O)N[CH2])c1 + vinyl radical ([CH]=C)	4.165
N-H	C#Cc1cccc(S(=O)(=O)[N]CC=C)c1 + hydrogen atom ([H])	4.505
C-H	C#Cc1cccc(S(=O)(=O)NC[C]=C)c1 + hydrogen atom ([H])	4.773
C-H	[CH]=CCNS(=O)(=O)c1cccc(C#C)c1 + hydrogen atom ([H])	4.838
C-H	C#Cc1c[c]cc(S(=O)(=O)NCC=C)c1 + hydrogen atom ([H])	4.915
C-H	C#Cc1[c]ccc(S(=O)(=O)NCC=C)c1 + hydrogen atom ([H])	4.960
C-H	C#Cc1cc[c]c(S(=O)(=O)NCC=C)c1 + hydrogen atom ([H])	4.973
C-H	C#Cc1[c]c(S(=O)(=O)NCC=C)ccc1 + hydrogen atom ([H])	5.006
C-H	[C]#Cc1cccc(S(=O)(=O)NCC=C)c1 + hydrogen atom ([H])	5.720
C-C	[C]#C + C=CCNS(=O)(=O)c1c[c]ccc1	6.053